# Computed bond lengths and angles (gas phase, atoms numbered as in the SMILES, hydrogens last)

## CS(=O)(=O)[C@H]1CCCC[C@H]1NS(=O)(=O)c1ccccc1F

| bond | length (Å) |
| --- | --- |
| C1-S2 | 1.766 |
| S2=O3 | 1.440 |
| S2=O4 | 1.435 |
| S2-C5 | 1.812 |
| C5-C6 | 1.529 |
| C6-C7 | 1.524 |
| C7-C8 | 1.524 |
| C8-C9 | 1.525 |
| C9-C10 | 1.526 |
| C10-N11 | 1.465 |
| N11-S12 | 1.618 |
| S12=O13 | 1.427 |
| S12=O14 | 1.423 |
| S12-C15 | 1.767 |
| C15:C16 | 1.392 |
| C16:C17 | 1.390 |
| C17:C18 | 1.390 |
| C18:C19 | 1.391 |
| C19:C20 | 1.381 |
| C20-F21 | 1.339 |
| C10-C5 | 1.536 |
| C20:C15 | 1.390 |
| C1-H22 | 1.086 |
| C1-H23 | 1.088 |
| C1-H24 | 1.086 |
| C5-H25 | 1.093 |
| C6-H26 | 1.094 |
| C6-H27 | 1.088 |
| C7-H28 | 1.093 |
| C7-H29 | 1.090 |
| C8-H30 | 1.094 |
| C8-H31 | 1.090 |
| C9-H32 | 1.090 |
| C9-H33 | 1.092 |
| C10-H34 | 1.094 |
| N11-H35 | 1.012 |
| C16-H36 | 1.080 |
| C17-H37 | 1.080 |
| C18-H38 | 1.080 |
| C19-H39 | 1.080 |

| angle | value (degrees) |
| --- | --- |
| C1-S2-O3 | 107.8 |
| C1-S2-O4 | 107.5 |
| C1-S2-C5 | 104.0 |
| O3-S2-O4 | 119.2 |
| O3-S2-C5 | 109.3 |
| O4-S2-C5 | 108.0 |
| S2-C5-C6 | 110.8 |
| S2-C5-C10 | 112.9 |
| C6-C5-C10 | 111.4 |
| C5-C6-C7 | 112.3 |
| C6-C7-C8 | 110.5 |
| C7-C8-C9 | 110.8 |
| C8-C9-C10 | 111.5 |
| C9-C10-N11 | 111.5 |

## CS(=O)(=O)[C@H]1CCCC[C@@H]1NS(=O)(=O)c1ccccc1F

| bond | length (Å) |
| --- | --- |
| C1-S2 | 1.765 |
| S2=O3 | 1.433 |
| S2=O4 | 1.442 |
| S2-C5 | 1.796 |
| C5-C6 | 1.530 |
| C6-C7 | 1.524 |
| C7-C8 | 1.522 |
| C8-C9 | 1.521 |
| C9-C10 | 1.529 |
| C10-N11 | 1.469 |
| N11-S12 | 1.627 |
| S12=O13 | 1.424 |
| S12=O14 | 1.422 |
| S12-C15 | 1.778 |
| C15:C16 | 1.397 |
| C16:C17 | 1.387 |
| C17:C18 | 1.392 |
| C18:C19 | 1.388 |
| C19:C20 | 1.386 |
| C20-F21 | 1.337 |
| C10-C5 | 1.534 |
| C20:C15 | 1.392 |
| C1-H22 | 1.086 |
| C1-H23 | 1.088 |
| C1-H24 | 1.087 |
| C5-H25 | 1.096 |
| C6-H26 | 1.094 |
| C6-H27 | 1.088 |
| C7-H28 | 1.093 |
| C7-H29 | 1.090 |
| C8-H30 | 1.090 |
| C8-H31 | 1.094 |
| C9-H32 | 1.088 |
| C9-H33 | 1.093 |
| C10-H34 | 1.097 |
| N11-H35 | 1.017 |
| C16-H36 | 1.080 |
| C17-H37 | 1.080 |
| C18-H38 | 1.080 |
| C19-H39 | 1.080 |

| angle | value (degrees) |
| --- | --- |
| C1-S2-O3 | 108.1 |
| C1-S2-O4 | 107.4 |
| C1-S2-C5 | 106.2 |
| O3-S2-O4 | 119.0 |
| O3-S2-C5 | 107.5 |
| O4-S2-C5 | 108.0 |
| S2-C5-C6 | 110.2 |
| S2-C5-C10 | 115.5 |
| C6-C5-C10 | 111.0 |
| C5-C6-C7 | 111.0 |
| C6-C7-C8 | 110.7 |
| C7-C8-C9 | 110.6 |
| C8-C9-C10 | 111.9 |
| C9-C10-N11 | 109.8 |

## CC(=O)[C@H]1C[C@H]1[C@H](CCO)n1nc2c(n1)NCNC2

| bond | length (Å) |
| --- | --- |
| C1-C2 | 1.505 |
| C2=O3 | 1.214 |
| C2-C4 | 1.491 |
| C4-C5 | 1.504 |
| C5-C6 | 1.493 |
| C6-C7 | 1.507 |
| C7-C8 | 1.536 |
| C8-C9 | 1.523 |
| C9-O10 | 1.416 |
| C7-N11 | 1.462 |
| N11:N12 | 1.321 |
| N12:C13 | 1.333 |
| C13:C14 | 1.398 |
| C14:N15 | 1.331 |
| C14-N16 | 1.385 |
| N16-C17 | 1.475 |
| C17-N18 | 1.444 |
| N18-C19 | 1.470 |
| C6-C4 | 1.520 |
| N15:N11 | 1.344 |
| C19-C13 | 1.495 |
| C1-H20 | 1.085 |
| C1-H21 | 1.090 |
| C1-H22 | 1.092 |
| C4-H23 | 1.080 |
| C5-H24 | 1.081 |
| C5-H25 | 1.079 |
| C6-H26 | 1.079 |
| C7-H27 | 1.088 |
| C8-H28 | 1.092 |
| C8-H29 | 1.091 |
| C9-H30 | 1.089 |
| C9-H31 | 1.095 |
| O10-H32 | 0.966 |
| N16-H33 | 1.009 |
| C17-H34 | 1.095 |
| C17-H35 | 1.087 |
| N18-H36 | 1.012 |
| C19-H37 | 1.088 |
| C19-H38 | 1.091 |

| angle | value (degrees) |
| --- | --- |
| C1-C2-O3 | 122.1 |
| C1-C2-C4 | 115.8 |
| O3-C2-C4 | 122.0 |
| C2-C4-C5 | 118.8 |
| C2-C4-C6 | 117.6 |
| C5-C4-C6 | 59.2 |
| C4-C5-C6 | 60.9 |
| C5-C6-C7 | 119.4 |
| C5-C6-C4 | 59.9 |
| C7-C6-C4 | 119.9 |
| C6-C7-C8 | 112.4 |
| C6-C7-N11 | 110.1 |
| C8-C7-N11 | 111.4 |
| C7-C8-C9 | 115.0 |

## CC(=O)[C@H]1C[C@H]1[C@@H](CCO)n1nc2c(n1)NCNC2

| bond | length (Å) |
| --- | --- |
| C1-C2 | 1.505 |
| C2=O3 | 1.215 |
| C2-C4 | 1.488 |
| C4-C5 | 1.512 |
| C5-C6 | 1.485 |
| C6-C7 | 1.510 |
| C7-C8 | 1.535 |
| C8-C9 | 1.523 |
| C9-O10 | 1.410 |
| C7-N11 | 1.458 |
| N11:N12 | 1.322 |
| N12:C13 | 1.333 |
| C13:C14 | 1.398 |
| C14:N15 | 1.329 |
| C14-N16 | 1.384 |
| N16-C17 | 1.475 |
| C17-N18 | 1.444 |
| N18-C19 | 1.469 |
| C6-C4 | 1.523 |
| N15:N11 | 1.341 |
| C19-C13 | 1.495 |
| C1-H20 | 1.091 |
| C1-H21 | 1.085 |
| C1-H22 | 1.091 |
| C4-H23 | 1.081 |
| C5-H24 | 1.079 |
| C5-H25 | 1.081 |
| C6-H26 | 1.082 |
| C7-H27 | 1.087 |
| C8-H28 | 1.091 |
| C8-H29 | 1.093 |
| C9-H30 | 1.097 |
| C9-H31 | 1.090 |
| O10-H32 | 0.969 |
| N16-H33 | 1.009 |
| C17-H34 | 1.095 |
| C17-H35 | 1.087 |
| N18-H36 | 1.012 |
| C19-H37 | 1.088 |
| C19-H38 | 1.091 |

| angle | value (degrees) |
| --- | --- |
| C1-C2-O3 | 121.9 |
| C1-C2-C4 | 115.9 |
| O3-C2-C4 | 122.2 |
| C2-C4-C5 | 118.6 |
| C2-C4-C6 | 119.6 |
| C5-C4-C6 | 58.6 |
| C4-C5-C6 | 61.1 |
| C5-C6-C7 | 120.2 |
| C5-C6-C4 | 60.3 |
| C7-C6-C4 | 120.9 |
| C6-C7-C8 | 113.9 |
| C6-C7-N11 | 108.4 |
| C8-C7-N11 | 113.0 |
| C7-C8-C9 | 117.9 |

## CC(=O)[C@H]1C[C@@H]1[C@H](CCO)n1nc2c(n1)NCNC2

| bond | length (Å) |
| --- | --- |
| C1-C2 | 1.505 |
| C2=O3 | 1.215 |
| C2-C4 | 1.486 |
| C4-C5 | 1.518 |
| C5-C6 | 1.485 |
| C6-C7 | 1.514 |
| C7-C8 | 1.523 |
| C8-C9 | 1.511 |
| C9-O10 | 1.423 |
| C7-N11 | 1.455 |
| N11:N12 | 1.325 |
| N12:C13 | 1.333 |
| C13:C14 | 1.398 |
| C14:N15 | 1.329 |
| C14-N16 | 1.387 |
| N16-C17 | 1.473 |
| C17-N18 | 1.445 |
| N18-C19 | 1.469 |
| C6-C4 | 1.510 |
| N15:N11 | 1.342 |
| C19-C13 | 1.495 |
| C1-H20 | 1.085 |
| C1-H21 | 1.091 |
| C1-H22 | 1.091 |
| C4-H23 | 1.081 |
| C5-H24 | 1.079 |
| C5-H25 | 1.080 |
| C6-H26 | 1.083 |
| C7-H27 | 1.088 |
| C8-H28 | 1.090 |
| C8-H29 | 1.091 |
| C9-H30 | 1.093 |
| C9-H31 | 1.093 |
| O10-H32 | 0.957 |
| N16-H33 | 1.009 |
| C17-H34 | 1.087 |
| C17-H35 | 1.095 |
| N18-H36 | 1.012 |
| C19-H37 | 1.088 |
| C19-H38 | 1.091 |

| angle | value (degrees) |
| --- | --- |
| C1-C2-O3 | 122.2 |
| C1-C2-C4 | 116.3 |
| O3-C2-C4 | 121.5 |
| C2-C4-C5 | 117.5 |
| C2-C4-C6 | 116.9 |
| C5-C4-C6 | 58.7 |
| C4-C5-C6 | 60.4 |
| C5-C6-C7 | 122.6 |
| C5-C6-C4 | 60.9 |
| C7-C6-C4 | 120.9 |
| C6-C7-C8 | 111.1 |
| C6-C7-N11 | 112.4 |
| C8-C7-N11 | 110.2 |
| C7-C8-C9 | 112.8 |